## Effects of one substituent (calculated, gas phase, 298.15 K, from a machine-learned potential, ±0.5 kcal/mol)

### Bond dissociation enthalpy

| substituent | molecule | product | bond dissociation enthalpy (kcal/mol) |
| --- | --- | --- | --- |
| dimethylamino | COS(=O)(=O)OCN(C)C | [CH2]OS(=O)(=O)OCN(C)C + [H] | 100.9 |
| trimethylsilyl | COS(=O)(=O)OC[Si](C)(C)C | [CH2]OS(=O)(=O)OC[Si](C)(C)C + [H] | 101.2 |
| dimethylphosphino | COS(=O)(=O)OCP(C)C | [CH2]OS(=O)(=O)OCP(C)C + [H] | 101.2 |
| cyclopropyl | COS(=O)(=O)OCC1CC1 | [CH2]OS(=O)(=O)OCC1CC1 + [H] | 101.2 |
| H | dimethyl sulfate (COS(=O)(=O)OC) | [CH2]OS(=O)(=O)OC + [H] | 101.2 |
| isopropenyl | C=C(C)COS(=O)(=O)OC | [CH2]OS(=O)(=O)OCC(=C)C + [H] | 101.3 |
| methoxy | COCOS(=O)(=O)OC | [CH2]OS(=O)(=O)OCOC + [H] | 101.5 |
| 4-nitrophenyl | COS(=O)(=O)OCc1ccc([N+](=O)[O-])cc1 | [CH2]OS(=O)(=O)OCc1ccc([N+](=O)[O-])cc1 + [H] | 101.6 |
| mercapto | COS(=O)(=O)OCS | [CH2]OS(=O)(=O)OCS + [H] | 101.7 |
| 4-methoxyphenyl | COc1ccc(COS(=O)(=O)OC)cc1 | [CH2]OS(=O)(=O)OCc1ccc(OC)cc1 + [H] | 101.8 |
| 4-aminophenyl | COS(=O)(=O)OCc1ccc(N)cc1 | [CH2]OS(=O)(=O)OCc1ccc(N)cc1 + [H] | 101.8 |
| formyl | COS(=O)(=O)OCC=O | [CH2]OS(=O)(=O)OCC=O + [H] | 102.1 |
| oxiranyl | COS(=O)(=O)OCC1CO1 | [CH2]OS(=O)(=O)OCC1CO1 + [H] | 102.2 |
| fluoromethyl | COS(=O)(=O)OCCF | [CH2]OS(=O)(=O)OCCF + [H] | 102.3 |
| chloro | COS(=O)(=O)OCCl | [CH2]OS(=O)(=O)OCCl + [H] | 102.3 |
| fluoro | COS(=O)(=O)OCF | [CH2]OS(=O)(=O)OCF + [H] | 102.3 |
| bromo | COS(=O)(=O)OCBr | [CH2]OS(=O)(=O)OCBr + [H] | 102.4 |
| cyano | COS(=O)(=O)OCC#N | [CH2]OS(=O)(=O)OCC#N + [H] | 102.5 |
| carboxymethyl | COS(=O)(=O)OCCC(=O)O | [CH2]OS(=O)(=O)OCCC(=O)O + [H] | 102.7 |
| propynyl | CC#CCOS(=O)(=O)OC | [CH2]OS(=O)(=O)OCC#CC + [H] | 103.2 |

| substituent | molecule | product | bond dissociation enthalpy (kcal/mol) |
| --- | --- | --- | --- |
| dimethylamino | CN(C)c1cnc(Cl)cn1 | CN(C)c1[c]nc(Cl)cn1 + [H] | 105.1 |
| tert-butyl | CC(C)(C)c1cnc(Cl)cn1 | CC(C)(C)c1[c]nc(Cl)cn1 + [H] | 107.1 |
| benzyl | Clc1cnc(Cc2ccccc2)cn1 | Clc1cnc(Cc2ccccc2)[c]n1 + [H] | 108.0 |
| cyclopropyl | Clc1cnc(C2CC2)cn1 | Clc1cnc(C2CC2)[c]n1 + [H] | 108.0 |
| ethyl | CCc1cnc(Cl)cn1 | CCc1[c]nc(Cl)cn1 + [H] | 108.0 |
| isopropyl | CC(C)c1cnc(Cl)cn1 | CC(C)c1[c]nc(Cl)cn1 + [H] | 108.1 |
| methoxy | COc1cnc(Cl)cn1 | COc1[c]nc(Cl)cn1 + [H] | 108.6 |
| hydroxy | Oc1cnc(Cl)cn1 | Oc1[c]nc(Cl)cn1 + [H] | 109.0 |
| acetoxy | CC(=O)Oc1cnc(Cl)cn1 | CC(=O)Oc1[c]nc(Cl)cn1 + [H] | 109.1 |
| fluoro | Fc1cnc(Cl)cn1 | Fc1[c]nc(Cl)cn1 + [H] | 109.4 |
| chloro | Clc1cnc(Cl)cn1 | Clc1[c]nc(Cl)cn1 + [H] | 109.6 |
| bromo | Clc1cnc(Br)cn1 | Clc1cnc(Br)[c]n1 + [H] | 109.6 |
| trifluoromethyl | FC(F)(F)c1cnc(Cl)cn1 | FC(F)(F)c1[c]nc(Cl)cn1 + [H] | 109.7 |
| cyano | N#Cc1cnc(Cl)cn1 | N#Cc1[c]nc(Cl)cn1 + [H] | 109.7 |
| acetamido | CC(=O)Nc1cnc(Cl)cn1 | CC(=O)Nc1[c]nc(Cl)cn1 + [H] | 109.8 |
| acetyl | CC(=O)c1cnc(Cl)cn1 | CC(=O)c1[c]nc(Cl)cn1 + [H] | 110.1 |
| formyl | O=Cc1cnc(Cl)cn1 | O=Cc1[c]nc(Cl)cn1 + [H] | 110.1 |
| carbamoyl | NC(=O)c1cnc(Cl)cn1 | NC(=O)c1[c]nc(Cl)cn1 + [H] | 110.8 |
| carboxy | O=C(O)c1cnc(Cl)cn1 | O=C(O)c1[c]nc(Cl)cn1 + [H] | 111.0 |
| methylsulfonyl | CS(=O)(=O)c1cnc(Cl)cn1 | CS(=O)(=O)c1[c]nc(Cl)cn1 + [H] | 111.1 |

### Proton affinity

| substituent | molecule | product | proton affinity (kcal/mol) |
| --- | --- | --- | --- |
| nitro | NCc1cc([N+](=O)[O-])ccn1 | NCc1cc([N+](=O)[O-])cc[nH+]1 | 222.1 |
| trifluoromethyl | NCc1cc(C(F)(F)F)ccn1 | NCc1cc(C(F)(F)F)cc[nH+]1 | 226.0 |
| methylsulfonyl | CS(=O)(=O)c1ccnc(CN)c1 | CS(=O)(=O)c1cc[nH+]c(CN)c1 | 226.2 |
| fluoro | NCc1cc(F)ccn1 | NCc1cc(F)cc[nH+]1 | 230.2 |
| chloro | NCc1cc(Cl)ccn1 | NCc1cc(Cl)cc[nH+]1 | 230.5 |
| bromo | NCc1cc(Br)ccn1 | NCc1cc(Br)cc[nH+]1 | 230.8 |
| acetyl | CC(=O)c1ccnc(CN)c1 | CC(=O)c1cc[nH+]c(CN)c1 | 231.1 |
| carbamoyl | NCc1cc(C(N)=O)ccn1 | NCc1cc(C(N)=O)cc[nH+]1 | 231.2 |
| H | 2-aminomethylpyridine (NCc1ccccn1) | NCc1cccc[nH+]1 | 234.2 |
| mercapto | NCc1cc(S)ccn1 | NCc1cc(S)cc[nH+]1 | 235.3 |
| vinyl | C=Cc1ccnc(CN)c1 | C=Cc1cc[nH+]c(CN)c1 | 237.0 |
| methyl | Cc1ccnc(CN)c1 | Cc1cc[nH+]c(CN)c1 | 237.3 |
| ethyl | CCc1ccnc(CN)c1 | CCc1cc[nH+]c(CN)c1 | 237.9 |
| hydroxymethyl | NCc1cc(CO)ccn1 | NCc1cc(CO)cc[nH+]1 | 238.2 |
| isopropyl | CC(C)c1ccnc(CN)c1 | CC(C)c1cc[nH+]c(CN)c1 | 238.3 |
| phenyl | NCc1cc(-c2ccccc2)ccn1 | NCc1cc(-c2ccccc2)cc[nH+]1 | 238.4 |
| tert-butyl | CC(C)(C)c1ccnc(CN)c1 | CC(C)(C)c1cc[nH+]c(CN)c1 | 239.2 |
| methoxy | COc1ccnc(CN)c1 | COc1cc[nH+]c(CN)c1 | 239.6 |
| acetamido | CC(=O)Nc1ccnc(CN)c1 | CC(=O)Nc1cc[nH+]c(CN)c1 | 240.3 |
| dimethylamino | CN(C)c1ccnc(CN)c1 | CN(C)c1cc[nH+]c(CN)c1 | 248.1 |